**Bonds broken and formed, computed (gas phase, 298.15 K, bond dissociation enthalpies in kJ/mol, from a machine-learned potential, ±2 kJ/mol)**

CC(=O)NCC=CC(=O)CBr + [H][H] -> Br + CC(=O)C=CCNC(C)=O
Broken: Br-C in CC(=O)NCC=CC(=O)CBr 263, H-H in [H][H] 435
Formed: Br-H in Br 365, C-H in CC(=O)C=CCNC(C)=O 403
ΔH = 698 - 768 = -70 kJ/mol